Computed positions (Å) and forces (kJ/mol/Å, ±0.9), distorted molecules. Atoms in the order of the SMILES, hydrogens last

CC[SiH2]C(N)=O

Energy above the relaxed shape: 91.4 kJ/mol

{"atoms": ["C", "C", "Si", "C", "N", "O", "H", "H", "H", "H", "H", "H", "H", "H", "H"],
 "positions": [[1.819, -0.754, 0.091], [1.165, -0.136, -1.15], [-0.344, 0.934, -0.636], [-1.605, -0.216, 0.383], [-2.138, 0.287, 1.39], [-1.75, -1.327, -0.051], [1.139, -1.328, 0.662], [2.274, 0.04, 0.798], [2.693, -1.273, -0.181], [1.866, 0.45, -1.695], [0.738, -1.016, -1.75], [0.0, 2.013, 0.189], [-1.016, 1.376, -1.786], [-2.865, -0.225, 1.915], [-2.027, 1.251, 1.786]],
 "forces": [[99.4, 277.7, 76.1], [-200.2, -123.9, 83.8], [43.3, -263.7, 19.0], [438.2, 65.6, -517.7], [-411.1, 315.0, 686.7], [-74.3, -211.4, -35.0], [-53.2, -78.1, 45.0], [-98.6, -81.0, -92.0], [77.2, -120.1, -34.2], [44.9, 26.8, -69.3], [64.8, 138.8, 40.7], [51.9, 137.3, 90.3], [-79.4, 58.7, -115.9], [64.8, 4.2, -55.6], [32.1, -145.7, -121.8]]}

COc1ccc([C@H]2C(=O)OC[C@@H]2N(C)C)cc1

Energy above the relaxed shape: 202.2 kJ/mol

{"atoms": ["C", "O", "C", "C", "C", "C", "C", "C", "O", "O", "C", "C", "N", "C", "C", "C", "C", "H", "H", "H", "H", "H", "H", "H", "H", "H", "H", "H", "H", "H", "H", "H", "H", "H"],
 "positions": [[2.613, -1.495, -4.399], [1.766, -2.149, -3.524], [1.069, -1.332, -2.645], [1.148, 0.067, -2.59], [0.53, 0.774, -1.615], [-0.375, 0.163, -0.668], [-1.179, 0.923, 0.282], [-2.626, 0.917, 0.003], [-3.201, 0.994, -1.12], [-3.384, 0.939, 1.118], [-2.506, 0.979, 2.261], [-1.099, 0.441, 1.803], [-0.104, 0.982, 2.548], [-0.147, 0.613, 3.899], [1.179, 0.527, 2.037], [-0.606, -1.302, -0.872], [0.18, -1.968, -1.736], [3.322, -0.94, -3.977], [2.061, -0.843, -5.048], [3.013, -2.311, -5.074], [1.806, 0.603, -3.231], [0.559, 1.826, -1.583], [-0.858, 1.992, 0.262], [-2.921, 0.276, 2.984], [-2.419, 1.94, 2.62], [-1.097, -0.705, 1.86], [0.632, 1.074, 4.428], [-0.072, -0.411, 3.999], [-1.009, 0.944, 4.394], [2.07, 1.031, 2.637], [1.365, -0.517, 1.98], [1.373, 0.958, 0.93], [-1.257, -1.789, -0.21], [0.028, -3.018, -1.902]],
 "forces": [[-189.9, -291.0, -349.3], [-123.7, 36.7, 176.6], [-38.5, 4.1, 44.5], [139.2, -156.7, -88.1], [-314.7, -95.2, 280.4], [104.7, -267.0, -320.7], [123.8, 35.3, 182.9], [-372.0, 76.5, -401.3], [221.1, -46.9, 348.1], [98.1, -2.2, 18.5], [28.1, -335.6, -61.4], [-379.1, -83.6, -226.4], [317.3, 127.9, -44.1], [-37.6, 92.7, 66.1], [296.3, 397.3, -183.9], [118.9, 442.3, 124.4], [89.5, -90.3, -219.0], [305.4, 182.7, 199.7], [-49.9, 45.2, -44.5], [-7.8, 101.8, 91.2], [31.5, 21.5, -57.1], [40.9, 109.2, -5.1], [-22.7, -54.8, 15.2], [-17.4, 41.6, 16.7], [10.0, 209.0, 79.1], [-14.7, 97.9, -31.6], [128.5, 51.4, 56.5], [16.4, -249.7, 47.8], [-150.4, 39.1, 45.1], [-187.0, -107.8, -88.0], [-26.0, -120.5, 20.7], [-59.6, -103.0, 239.2], [-87.9, -69.7, 51.7], [9.3, -38.2, 16.0]]}

COCC(=N)Cc1ccc([N+](=O)[O-])cc1

Energy above the relaxed shape: 236.0 kJ/mol

{"atoms": ["C", "O", "C", "C", "N", "C", "C", "C", "C", "C", "N", "O", "O", "C", "C", "H", "H", "H", "H", "H", "H", "H", "H", "H", "H", "H", "H"],
 "positions": [[0.383, 3.569, -2.062], [-0.55, 2.546, -2.013], [-0.077, 1.248, -1.877], [-1.234, 0.413, -1.641], [-2.376, 0.603, -1.696], [-0.854, -1.119, -1.366], [-0.209, -1.328, 0.017], [-1.076, -0.902, 1.056], [-0.634, -1.093, 2.405], [0.649, -1.557, 2.654], [1.116, -1.693, 3.988], [2.199, -2.125, 4.128], [0.402, -1.407, 4.925], [1.493, -1.901, 1.546], [0.998, -1.839, 0.215], [1.098, 3.39, -2.92], [0.093, 4.528, -2.225], [1.09, 3.493, -1.178], [0.506, 1.073, -2.702], [0.604, 1.155, -0.984], [-2.54, 1.706, -1.816], [-0.025, -1.422, -2.167], [-1.673, -1.765, -1.564], [-2.157, -0.511, 0.94], [-1.248, -0.77, 3.232], [2.488, -2.396, 1.733], [1.636, -2.022, -0.657]],
 "forces": [[446.6, -348.2, 7.0], [-165.4, 147.4, 17.9], [67.0, 244.0, 282.0], [832.5, -639.7, 29.3], [-987.0, 574.5, -29.4], [382.6, 83.5, -159.8], [-518.3, 196.6, -141.4], [-28.2, -57.3, 218.4], [-58.3, 93.2, -124.7], [4.2, -7.2, -316.1], [-157.0, 35.6, 38.4], [379.7, -138.7, 24.8], [-130.2, 61.6, 40.9], [42.0, -119.4, 66.0], [293.5, -15.4, 152.9], [-52.6, -2.6, 44.3], [-192.6, 231.5, 2.7], [-89.8, 38.8, -51.8], [121.6, -133.9, -216.4], [-39.1, 11.7, -50.2], [17.7, -267.6, -3.5], [-150.7, 55.6, 135.2], [-88.2, -23.2, 13.0], [207.2, -65.5, -31.8], [-5.2, -16.4, 3.2], [-116.3, 91.5, -8.5], [-15.4, -30.5, 57.7]]}

C#CCc1cccnc1C(=O)O

Energy above the relaxed shape: 66.1 kJ/mol

{"atoms": ["C", "C", "C", "C", "C", "C", "C", "N", "C", "C", "O", "O", "H", "H", "H", "H", "H", "H", "H"],
 "positions": [[1.122, -3.261, -1.565], [0.568, -2.301, -1.504], [-0.215, -0.958, -1.426], [0.03, -0.183, -0.15], [0.894, -0.659, 0.835], [1.104, 0.071, 1.994], [0.439, 1.279, 2.152], [-0.39, 1.754, 1.227], [-0.588, 1.046, 0.109], [-1.548, 1.702, -0.85], [-1.859, 1.233, -1.913], [-2.03, 2.863, -0.41], [1.645, -4.182, -1.638], [0.04, -0.335, -2.282], [-1.282, -1.152, -1.531], [1.396, -1.604, 0.68], [1.771, -0.288, 2.763], [0.57, 1.883, 3.039], [-1.619, 3.005, 0.463]],
 "forces": [[617.6, -1072.4, -71.3], [-734.0, 1275.3, 85.6], [93.6, -166.2, -7.6], [7.4, -18.7, -9.7], [2.9, -3.1, 1.0], [-2.0, 2.1, -1.0], [-1.7, -0.8, -2.5], [2.7, -2.2, 1.3], [-1.9, 2.8, 0.9], [-0.2, 0.4, 0.3], [0.1, -1.0, -0.8], [0.1, -0.8, -1.4], [-2.8, 5.7, 1.1], [8.0, -12.6, -0.8], [10.1, -12.1, -0.3], [-1.6, 2.8, 0.7], [1.1, -0.6, 1.4], [0.3, 0.7, 1.0], [0.5, 0.5, 1.8]]}

C=C[C@H](CCO)S/C=C/COC

Energy above the relaxed shape: 127.7 kJ/mol

{"atoms": ["C", "C", "C", "C", "C", "O", "S", "C", "C", "C", "O", "C", "H", "H", "H", "H", "H", "H", "H", "H", "H", "H", "H", "H", "H", "H", "H", "H"],
 "positions": [[-2.23, 1.301, 0.389], [-1.657, 1.125, -0.847], [-0.19, 1.289, -1.196], [-0.052, 2.347, -2.321], [-0.383, 3.764, -1.905], [-1.786, 3.996, -1.906], [0.552, -0.272, -1.775], [0.262, -1.19, -0.204], [1.207, -2.105, 0.132], [0.898, -3.047, 1.328], [1.987, -2.832, 2.334], [1.895, -3.703, 3.353], [-3.263, 1.117, 0.556], [-1.524, 1.553, 1.243], [-2.364, 0.847, -1.697], [0.287, 1.658, -0.299], [1.088, 2.319, -2.513], [-0.483, 2.006, -3.239], [0.163, 3.983, -0.999], [-0.039, 4.425, -2.67], [-2.164, 3.454, -1.216], [-0.682, -1.078, 0.239], [2.247, -2.137, -0.366], [0.961, -4.032, 0.996], [-0.018, -2.87, 1.76], [2.557, -3.495, 4.093], [1.924, -4.749, 3.062], [0.823, -3.655, 3.845]],
 "forces": [[303.4, 1.2, -76.0], [-179.0, -40.6, 23.0], [-169.9, 72.3, -55.4], [323.7, -69.5, 83.3], [-74.0, -74.7, -109.5], [25.8, 23.5, 51.3], [-68.2, -18.5, 179.1], [287.3, -66.6, -243.6], [-17.2, 17.5, 97.0], [428.6, 211.6, -69.0], [-95.8, 112.6, -277.5], [-468.8, -177.8, 51.1], [-56.5, 7.7, 17.6], [-121.1, -28.5, -91.2], [110.0, 30.2, 97.6], [55.1, -5.7, 17.6], [-140.9, 27.5, 2.2], [-66.6, 1.6, -42.7], [-26.1, 27.1, 61.2], [47.4, 45.7, -39.9], [-20.1, -13.7, 18.0], [-104.2, 8.4, 60.2], [-192.1, -8.7, 81.9], [9.6, -183.8, -42.3], [-205.2, 61.1, 98.6], [206.6, 60.5, 184.6], [51.3, -33.0, -26.0], [156.7, 12.7, -51.3]]}

C=C[C@H]1CC(=O)NC1=O

Energy above the relaxed shape: 894.9 kJ/mol

{"atoms": ["C", "C", "C", "C", "C", "O", "N", "C", "O", "H", "H", "H", "H", "H", "H", "H"],
 "positions": [[-0.415, -1.757, -1.904], [0.29, -1.646, -0.69], [0.489, -0.308, -0.077], [-0.163, 1.111, -0.378], [-0.573, 1.801, 0.84], [-0.788, 2.826, 1.053], [-0.075, 1.027, 1.694], [0.464, -0.322, 1.566], [0.909, -1.097, 2.024], [-0.568, -2.677, -2.025], [-0.77, -0.772, -2.428], [0.738, -2.43, -0.01], [1.709, 0.04, -0.142], [0.391, 1.733, -1.143], [-0.935, 0.875, -0.805], [-0.391, 1.044, 2.849]],
 "forces": [[270.3, 776.5, 430.2], [-128.3, 176.8, -162.5], [403.5, 317.3, 135.0], [674.0, 1.0, -112.3], [523.3, -1200.6, -605.3], [-582.9, 1770.8, 237.9], [134.0, -760.6, 1532.9], [-1254.6, 2253.9, -2092.2], [1214.5, -2160.9, 1702.1], [-187.4, -677.6, -265.3], [55.9, -251.6, 84.9], [-84.0, 38.8, -133.5], [-262.4, -135.3, 6.4], [-35.5, -48.3, 122.9], [-846.0, -214.2, -495.2], [105.7, 114.1, -386.0]]}